Heats of reaction (computed, isolated molecules, 298.15 K, from a machine-learned potential, ±3 kJ/mol):

reaction	type	heat of reaction (kJ/mol)	ΔG (kJ/mol)
NC=C=CCCCO + 1,3-butadiene, C=CC=C = NC=C1CC=CCC1CCCO	Diels-Alder reaction with 1,3-butadiene	-220.0	-158.9